## Proton affinities (computed, gas phase, 298.15 K, ±2 kJ/mol)

### CC(=O)Nc1cocn1

{"ion_formed": "CC(=[OH+])Nc1cocn1", "atom": "O", "proton_affinity_kj_per_mol": 896.4}
{"ion_formed": "CC(=O)Nc1coc[nH+]1", "atom": "N", "proton_affinity_kj_per_mol": 894.9}

### CC(=O)Nc1ncco1

{"ion_formed": "CC(=O)Nc1[nH+]cco1", "atom": "N", "proton_affinity_kj_per_mol": 936.9}
{"ion_formed": "CC(=[OH+])Nc1ncco1", "atom": "O", "proton_affinity_kj_per_mol": 898.5}